# Bonds broken and formed (computed, isolated molecules, 298.15 K, bond dissociation enthalpies in kJ/mol, ±2 kJ/mol)

CC(C)(C)C1CC(=O)N1 + methane, C → CC1CC(=O)N1 + isobutane, CC(C)C; broken C-C in CC(C)(C)C1CC(=O)N1 364, C-H in methane, C 438; formed C-C in CC1CC(=O)N1 376, C-H in isobutane, CC(C)C 405; ΔH 802 - 781 = 21 kJ/mol